Deprotonation enthalpies (computed, isolated molecules, 298.15 K, ±0.6 kcal/mol)

**CC(=O)Nc1ccc2cccc(N)c2c1**

ion formed: atom; deprotonation enthalpy (kcal/mol)
CC(=O)[N-]c1ccc2cccc(N)c2c1: N; 344.8
CC(=O)Nc1ccc2cccc([NH-])c2c1: N; 355.0
[CH2-]C(=O)Nc1ccc2cccc(N)c2c1: C; 364.5

**C#Cc1ccc2ccc(OC)nc2c1**

[C-]#Cc1ccc2ccc(OC)nc2c1: C; 367.6

**CS(=O)(=O)C1CCNCC1**

[CH2-]S(=O)(=O)C1CCNCC1: C; 366.0
CS(=O)(=O)[C-]1CCNCC1: C; 367.4
CS(=O)(=O)C1CC[N-]CC1: N; 378.4